# Conformers, computed (isolated molecules, atoms numbered as in the SMILES, hydrogens last, ±0.4 kJ/mol)

## CSC[C@@H](C)c1cc(/N=N/[C@@H]2CCCC[C@@H](C(F)F)C2)ccc1F

| conformer | shape | ΔE (kJ/mol) |
| --- | --- | --- |
| 1 | C1-S2-C3-C4 74°; S2-C3-C4-C5 66°; C3-C4-C6-C7 -102°; C7-C8-N9-N10 176°; N9-N10-C11-C12 -116° | 0.00 |
| 2 | C1-S2-C3-C4 75°; S2-C3-C4-C5 68°; C3-C4-C6-C7 119°; C7-C8-N9-N10 8°; N9-N10-C11-C12 -122° | 0.00 |
| 3 | C1-S2-C3-C4 -173°; S2-C3-C4-C5 179°; C3-C4-C6-C7 119°; C7-C8-N9-N10 180°; N9-N10-C11-C12 -129° | 1.24 |
| 4 | C1-S2-C3-C4 -61°; S2-C3-C4-C5 -176°; C3-C4-C6-C7 121°; C7-C8-N9-N10 -177°; N9-N10-C11-C12 -127° | 5.42 |
| 5 | C1-S2-C3-C4 -67°; S2-C3-C4-C5 177°; C3-C4-C6-C7 -67°; C7-C8-N9-N10 -172°; N9-N10-C11-C12 62° | 6.53 |

## CSC[C@@H](C)c1ccccc1F

| conformer | shape | ΔE (kJ/mol) |
| --- | --- | --- |
| 1 | C1-S2-C3-C4 -92°; S2-C3-C4-C5 -65°; C3-C4-C6-C7 -101° | 0.00 |
| 2 | C1-S2-C3-C4 77°; S2-C3-C4-C5 68°; C3-C4-C6-C7 -101° | 1.58 |
| 3 | C1-S2-C3-C4 -68°; S2-C3-C4-C5 177°; C3-C4-C6-C7 -69° | 2.36 |
| 4 | C1-S2-C3-C4 87°; S2-C3-C4-C5 172°; C3-C4-C6-C7 -66° | 4.87 |
| 5 | C1-S2-C3-C4 -174°; S2-C3-C4-C5 178°; C3-C4-C6-C7 119° | 5.49 |

## CSC[C@@H](C)c1ncccc1NCCc1cc(C(F)F)ncn1

| conformer | shape | ΔE (kJ/mol) |
| --- | --- | --- |
| 1 | C1-S2-C3-C4 -64°; S2-C3-C4-C5 178°; C3-C4-C6-N7 -58°; C10-C11-N12-C13 -17°; C11-N12-C13-C14 -171°; hydrogen bond N12-H···N23 2.10 Å | 0.00 |
| 2 | C1-S2-C3-C4 170°; S2-C3-C4-C5 69°; C3-C4-C6-N7 -23°; C10-C11-N12-C13 37°; C11-N12-C13-C14 75° | 1.15 |
| 3 | C1-S2-C3-C4 75°; S2-C3-C4-C5 70°; C3-C4-C6-N7 -101°; C10-C11-N12-C13 -11°; C11-N12-C13-C14 86° | 9.54 |
| 4 | C1-S2-C3-C4 73°; S2-C3-C4-C5 68°; C3-C4-C6-N7 -31°; C10-C11-N12-C13 -12°; C11-N12-C13-C14 -176° | 10.62 |
| 5 | C1-S2-C3-C4 77°; S2-C3-C4-C5 69°; C3-C4-C6-N7 -23°; C10-C11-N12-C13 16°; C11-N12-C13-C14 175° | 14.64 |

## CSC[C@@H](C)c1ncncc1N(C)C

| conformer | shape | ΔE (kJ/mol) |
| --- | --- | --- |
| 1 | C1-S2-C3-C4 -64°; S2-C3-C4-C5 178°; C3-C4-C6-N7 -62°; C10-C11-N12-C13 22° | 0.00 |
| 2 | C1-S2-C3-C4 80°; S2-C3-C4-C5 168°; C3-C4-C6-N7 -52°; C10-C11-N12-C13 106° | 1.51 |
| 3 | C1-S2-C3-C4 -78°; S2-C3-C4-C5 170°; C3-C4-C6-N7 -49°; C10-C11-N12-C13 -25° | 2.63 |
| 4 | C1-S2-C3-C4 172°; S2-C3-C4-C5 172°; C3-C4-C6-N7 -48°; C10-C11-N12-C13 104° | 4.91 |
| 5 | C1-S2-C3-C4 166°; S2-C3-C4-C5 172°; C3-C4-C6-N7 -48°; C10-C11-N12-C13 104° | 4.99 |

## CSC[C@@H](C[C@@H]1SC[C@@H]2NC[C@@H](C(C)=O)[C@H]21)S(N)(=O)=O

| conformer | shape | ΔE (kJ/mol) |
| --- | --- | --- |
| 1 | C1-S2-C3-C4 173°; S2-C3-C4-C5 170°; C3-C4-C5-C6 -120°; C4-C5-C6-S7 58°; C11-C12-C13-C14 -152° | 0.00 |
| 2 | C1-S2-C3-C4 155°; S2-C3-C4-C5 -55°; C3-C4-C5-C6 -52°; C4-C5-C6-S7 -55°; C11-C12-C13-C14 -148° | 1.80 |
| 3 | C1-S2-C3-C4 81°; S2-C3-C4-C5 -71°; C3-C4-C5-C6 -56°; C4-C5-C6-S7 -56°; C11-C12-C13-C14 -97° | 8.22 |
| 4 | C1-S2-C3-C4 67°; S2-C3-C4-C5 82°; C3-C4-C5-C6 -69°; C4-C5-C6-S7 -62°; C11-C12-C13-C14 32° | 10.60 |
| 5 | C1-S2-C3-C4 175°; S2-C3-C4-C5 71°; C3-C4-C5-C6 -166°; C4-C5-C6-S7 -177°; C11-C12-C13-C14 -86° | 13.14 |

## CSC[C@@H](C[C@@H]1SC[C@H]2NC[C@H](C(C)=O)[C@@H]12)S(N)(=O)=O

| conformer | shape | ΔE (kJ/mol) |
| --- | --- | --- |
| 1 | C1-S2-C3-C4 75°; S2-C3-C4-C5 67°; C3-C4-C5-C6 48°; C4-C5-C6-S7 -102°; C11-C12-C13-C14 76°; hydrogen bond N18-H···O15 1.99 Å | 0.00 |
| 2 | C1-S2-C3-C4 72°; S2-C3-C4-C5 61°; C3-C4-C5-C6 59°; C4-C5-C6-S7 -154°; C11-C12-C13-C14 75°; hydrogen bond N18-H···O15 1.98 Å | 7.96 |
| 3 | C1-S2-C3-C4 -67°; S2-C3-C4-C5 146°; C3-C4-C5-C6 -170°; C4-C5-C6-S7 -178°; C11-C12-C13-C14 80° | 12.39 |
| 4 | C1-S2-C3-C4 67°; S2-C3-C4-C5 80°; C3-C4-C5-C6 -69°; C4-C5-C6-S7 -57°; C11-C12-C13-C14 78° | 13.76 |
| 5 | C1-S2-C3-C4 83°; S2-C3-C4-C5 -68°; C3-C4-C5-C6 -58°; C4-C5-C6-S7 -57°; C11-C12-C13-C14 56° | 18.95 |